# Tautomeric equilibria (calculated, gas phase, 298.15 K, ±2 kJ/mol)

tautomer A: tautomer B | ΔH (A to B) (kJ/mol) | ΔG (A to B) (kJ/mol)
- CC1CN(C(O)=NC(N)=O)C(F)C(C(=O)O)CN1C=O: CC1CN(C(=O)NC(N)=O)C(F)C(C(=O)O)CN1C=O | -24.2 | -25.0
- CC1CN(C(=O)N=C(N)O)C(F)C(C(=O)O)CN1C=O: CC1CN(C(=O)NC(N)=O)C(F)C(C(=O)O)CN1C=O | -25.0 | -24.8
- CC1CN(C(=O)NC(=N)O)C(F)C(=C(O)O)CN1C=O: CC1CN(C(=O)NC(N)=O)C(F)C(C(=O)O)CN1C=O | -153.9 | -155.8
- CC1CN(C(O)=NC(N)=O)C(F)C(=C(O)O)CN1C=O: CC1CN(C(=O)NC(N)=O)C(F)C(C(=O)O)CN1C=O | -78.6 | -82.9
- C=Cc1cnc(C(C)(C)C)[nH]1: C=Cc1c[nH]c(C(C)(C)C)n1 | -0.6 | 0.3
- CC=C1C=NC(C(C)(C)C)=N1: C=Cc1c[nH]c(C(C)(C)C)n1 | -33.7 | -32.4
- C=C(O)c1cccc(CCC)c1: CCCc1cccc(C(C)=O)c1 | -52.3 | -53.7
- C=CC1CC=C(O)C(C2CC2)C1: C=CC1CCC(=O)C(C2CC2)C1 | -39.7 | -41.1
- C=CC1CCC(O)=C(C2CC2)C1: C=CC1CCC(=O)C(C2CC2)C1 | -30.0 | -30.9